# Calculated torsional profiles of c1ccc([C@@H]2CCCO2)cc1 (gas phase, the rest relaxed at each angle, atoms numbered as in the SMILES, hydrogens last, machine-learned potential, ±0.004 eV)

C3-C4-C5-C6 angle (degrees)  relative energy (eV)
-150                         0.084
-120                         0.023
-90                          0.000
-60                          0.015
-30                          0.047
0                            0.075
30                           0.083
60                           0.023
90                           0.000
120                          0.016
150                          0.044
180                          0.075